Bond lengths and angles (computed, isolated molecules, atoms numbered as in the SMILES, hydrogens last):

COC(=O)[C@@H](O[C@@H]1CCC[C@]1(NN)C(=O)O)c1cnc(C)cn1

bond: length (Å)
C1-O2: 1.433
O2-C3: 1.335
C3=O4: 1.203
C3-C5: 1.530
C5-O6: 1.407
O6-C7: 1.418
C7-C8: 1.525
C8-C9: 1.543
C9-C10: 1.545
C10-C11: 1.533
C11-N12: 1.450
N12-N13: 1.432
C11-C14: 1.527
C14=O15: 1.204
C14-O16: 1.347
C5-C17: 1.506
C17:C18: 1.392
C18:N19: 1.333
N19:C20: 1.336
C20-C21: 1.496
C20:C22: 1.395
C22:N23: 1.330
C11-C7: 1.532
N23:C17: 1.331
C1-H24: 1.087
C1-H25: 1.083
C1-H26: 1.087
C5-H27: 1.093
C7-H28: 1.096
C8-H29: 1.088
C8-H30: 1.089
C9-H31: 1.088
C9-H32: 1.087
C10-H33: 1.089
C10-H34: 1.086
N12-H35: 1.016
N13-H36: 1.009
N13-H37: 1.014
O16-H38: 0.966
C18-H39: 1.080
C21-H40: 1.088
C21-H41: 1.089
C21-H42: 1.088
C22-H43: 1.083

angle: value (degrees)
C1-O2-C3: 114.4
O2-C3-O4: 124.7
O2-C3-C5: 111.1
O4-C3-C5: 124.2
C3-C5-O6: 111.1
C3-C5-C17: 110.6
O6-C5-C17: 108.3
C5-O6-C7: 114.2
O6-C7-C8: 115.5
O6-C7-C11: 108.4
C8-C7-C11: 106.3
C7-C8-C9: 104.6
C8-C9-C10: 106.8
C9-C10-C11: 106.6

COC(=O)[C@@H](O[C@@H]1CCCN1)[C@@H]1CC[C@@H]2OCC[C@@H]12

bond: length (Å)
C1-O2: 1.430
O2-C3: 1.341
C3=O4: 1.206
C3-C5: 1.521
C5-O6: 1.406
O6-C7: 1.425
C7-C8: 1.518
C8-C9: 1.527
C9-C10: 1.530
C10-N11: 1.473
C5-C12: 1.526
C12-C13: 1.565
C13-C14: 1.562
C14-C15: 1.512
C15-O16: 1.411
O16-C17: 1.446
C17-C18: 1.555
C18-C19: 1.513
N11-C7: 1.447
C19-C12: 1.517
C19-C15: 1.507
C1-H20: 1.088
C1-H21: 1.087
C1-H22: 1.084
C5-H23: 1.096
C7-H24: 1.094
C8-H25: 1.091
C8-H26: 1.087
C9-H27: 1.089
C9-H28: 1.088
C10-H29: 1.089
C10-H30: 1.093
N11-H31: 1.007
C12-H32: 1.093
C13-H33: 1.089
C13-H34: 1.089
C14-H35: 1.088
C14-H36: 1.090
C15-H37: 1.102
C17-H38: 1.089
C17-H39: 1.091
C18-H40: 1.087
C18-H41: 1.090
C19-H42: 1.096

angle: value (degrees)
C1-O2-C3: 113.9
O2-C3-O4: 123.5
O2-C3-C5: 112.9
O4-C3-C5: 123.4
C3-C5-O6: 113.0
C3-C5-C12: 111.1
O6-C5-C12: 107.1
C5-O6-C7: 113.7
O6-C7-C8: 106.0
O6-C7-N11: 111.8
C8-C7-N11: 106.0
C7-C8-C9: 101.5
C8-C9-C10: 102.7
C9-C10-N11: 104.6

COC(=O)[C@@H](O[C@@H]1CCCN1)[C@@H]1CC[C@@H]2OCC[C@H]12

bond: length (Å)
C1-O2: 1.433
O2-C3: 1.341
C3=O4: 1.204
C3-C5: 1.527
C5-O6: 1.397
O6-C7: 1.448
C7-C8: 1.527
C8-C9: 1.544
C9-C10: 1.533
C10-N11: 1.464
C5-C12: 1.529
C12-C13: 1.533
C13-C14: 1.525
C14-C15: 1.524
C15-O16: 1.431
O16-C17: 1.425
C17-C18: 1.518
C18-C19: 1.529
N11-C7: 1.429
C19-C12: 1.554
C19-C15: 1.547
C1-H20: 1.087
C1-H21: 1.083
C1-H22: 1.087
C5-H23: 1.098
C7-H24: 1.092
C8-H25: 1.087
C8-H26: 1.088
C9-H27: 1.088
C9-H28: 1.088
C10-H29: 1.088
C10-H30: 1.095
N11-H31: 1.011
C12-H32: 1.093
C13-H33: 1.090
C13-H34: 1.089
C14-H35: 1.093
C14-H36: 1.088
C15-H37: 1.091
C17-H38: 1.092
C17-H39: 1.089
C18-H40: 1.090
C18-H41: 1.087
C19-H42: 1.089

angle: value (degrees)
C1-O2-C3: 114.6
O2-C3-O4: 123.5
O2-C3-C5: 110.5
O4-C3-C5: 126.0
C3-C5-O6: 111.8
C3-C5-C12: 109.1
O6-C5-C12: 109.4
C5-O6-C7: 115.7
O6-C7-C8: 108.4
O6-C7-N11: 112.4
C8-C7-N11: 103.3
C7-C8-C9: 104.5
C8-C9-C10: 104.3
C9-C10-N11: 102.7

COC(=O)[C@@H](OCCO)c1nccnc1C(=O)OC(F)(F)F

bond: length (Å)
C1-O2: 1.435
O2-C3: 1.335
C3=O4: 1.201
C3-C5: 1.526
C5-O6: 1.406
O6-C7: 1.429
C7-C8: 1.506
C8-O9: 1.413
C5-C10: 1.510
C10:N11: 1.328
N11:C12: 1.334
C12:C13: 1.388
C13:N14: 1.333
N14:C15: 1.328
C15-C16: 1.495
C16=O17: 1.193
C16-O18: 1.370
O18-C19: 1.372
C19-F20: 1.320
C19-F21: 1.318
C19-F22: 1.325
C15:C10: 1.400
C1-H23: 1.086
C1-H24: 1.083
C1-H25: 1.086
C5-H26: 1.093
C7-H27: 1.094
C7-H28: 1.094
C8-H29: 1.089
C8-H30: 1.094
O9-H31: 0.963
C12-H32: 1.081
C13-H33: 1.081

angle: value (degrees)
C1-O2-C3: 114.1
O2-C3-O4: 125.0
O2-C3-C5: 111.7
O4-C3-C5: 123.3
C3-C5-O6: 113.0
C3-C5-C10: 110.6
O6-C5-C10: 106.2
C5-O6-C7: 113.6
O6-C7-C8: 106.1
C7-C8-O9: 110.8
C5-C10-N11: 118.8
C5-C10-C15: 120.2
N11-C10-C15: 120.9
C10-N11-C12: 116.7

COC(=O)[C@@H](Oc1csc(NN)c1)C(F)(F)C(N)=O

bond: length (Å)
C1-O2: 1.436
O2-C3: 1.329
C3=O4: 1.204
C3-C5: 1.523
C5-O6: 1.402
O6-C7: 1.365
C7:C8: 1.363
C8:S9: 1.726
S9:C10: 1.727
C10-N11: 1.391
N11-N12: 1.413
C10:C13: 1.365
C5-C14: 1.523
C14-F15: 1.352
C14-F16: 1.358
C14-C17: 1.537
C17-N18: 1.345
C17=O19: 1.213
C13:C7: 1.423
C1-H20: 1.087
C1-H21: 1.086
C1-H22: 1.083
C5-H23: 1.093
C8-H24: 1.075
N11-H25: 1.007
N12-H26: 1.016
N12-H27: 1.011
C13-H28: 1.078
N18-H29: 1.003
N18-H30: 1.004

angle: value (degrees)
C1-O2-C3: 114.5
O2-C3-O4: 125.0
O2-C3-C5: 111.2
O4-C3-C5: 123.8
C3-C5-O6: 112.2
C3-C5-C14: 110.0
O6-C5-C14: 107.6
C5-O6-C7: 117.3
O6-C7-C8: 127.8
O6-C7-C13: 117.8
C8-C7-C13: 114.4
C7-C8-S9: 110.4
C8-S9-C10: 91.9
S9-C10-N11: 119.8

COC(=O)[C@@H](Oc1nc(NN)cnc1OC)C(N)=O

bond: length (Å)
C1-O2: 1.433
O2-C3: 1.330
C3=O4: 1.201
C3-C5: 1.524
C5-O6: 1.414
O6-C7: 1.347
C7:N8: 1.303
N8:C9: 1.349
C9-N10: 1.391
N10-N11: 1.409
C9:C12: 1.381
C12:N13: 1.351
N13:C14: 1.304
C14-O15: 1.346
O15-C16: 1.426
C5-C17: 1.532
C17-N18: 1.346
C17=O19: 1.214
C14:C7: 1.415
C1-H20: 1.087
C1-H21: 1.087
C1-H22: 1.083
C5-H23: 1.089
N10-H24: 1.010
N11-H25: 1.013
N11-H26: 1.008
C12-H27: 1.077
C16-H28: 1.084
C16-H29: 1.088
C16-H30: 1.088
N18-H31: 1.003
N18-H32: 1.003

angle: value (degrees)
C1-O2-C3: 114.2
O2-C3-O4: 125.4
O2-C3-C5: 110.8
O4-C3-C5: 123.7
C3-C5-O6: 110.8
C3-C5-C17: 108.6
O6-C5-C17: 108.3
C5-O6-C7: 116.4
O6-C7-N8: 120.6
O6-C7-C14: 117.3
N8-C7-C14: 122.1
C7-N8-C9: 117.4
N8-C9-N10: 114.4
N8-C9-C12: 121.1